Calculated bond dissociation enthalpies (gas phase, 298.15 K, some bonds left out, machine-learned potential, ±0.5 kcal/mol):

CC(=O)C1CCN(C#N)CC1

bond	radicals formed	bond dissociation enthalpy (kcal/mol)
C-N	CC(=O)C1CC[N]CC1 + [C]#N	111.1
C-H	CC(=O)C1[CH]CN(C#N)CC1 + [H] (hydrogen atom)	101.0
C-H	[CH2]C(=O)C1CCN(C#N)CC1 + [H] (hydrogen atom)	96.0
C-H	CC(=O)C1C[CH]N(C#N)CC1 + [H] (hydrogen atom)	94.8
C-H	CC(=O)[C]1CCN(C#N)CC1 + [H] (hydrogen atom)	89.1
C-C	[CH3] (methyl radical) + N#CN1CCC([C]=O)CC1	84.5
C-C	C[C]=O (acetyl radical) + N#CN1CC[CH]CC1	81.7

CC(=O)C1CCN(C(=O)O)CC1

bond	radicals formed	bond dissociation enthalpy (kcal/mol)
O-H	CC(=O)C1CCN(C([O])=O)CC1 + [H] (hydrogen atom)	108.1
C-O	CC(=O)C1CCN([C]=O)CC1 + [OH] (hydroxyl radical)	107.8
C-H	CC(=O)C1[CH]CN(C(=O)O)CC1 + [H] (hydrogen atom)	100.3
C-N	CC(=O)C1CC[N]CC1 + O=[C]O	97.8
C-H	[CH2]C(=O)C1CCN(C(=O)O)CC1 + [H] (hydrogen atom)	96.0
C-H	CC(=O)C1C[CH]N(C(=O)O)CC1 + [H] (hydrogen atom)	93.9
C-H	CC(=O)[C]1CCN(C(=O)O)CC1 + [H] (hydrogen atom)	88.8
C-C	[CH3] (methyl radical) + O=[C]C1CCN(C(=O)O)CC1	84.4
C-C	C[C]=O (acetyl radical) + O=C(O)N1CC[CH]CC1	81.9

CC(=O)C1CCN(C(C)(C)C)CC1

bond	radicals formed	bond dissociation enthalpy (kcal/mol)
C-H	[CH2]C(C)(C)N1CCC(C(C)=O)CC1 + [H] (hydrogen atom)	101.1
C-H	CC(=O)C1[CH]CN(C(C)(C)C)CC1 + [H] (hydrogen atom)	101.0
C-H	[CH2]C(=O)C1CCN(C(C)(C)C)CC1 + [H] (hydrogen atom)	96.1
C-H	CC(=O)C1C[CH]N(C(C)(C)C)CC1 + [H] (hydrogen atom)	90.9
C-H	CC(=O)[C]1CCN(C(C)(C)C)CC1 + [H] (hydrogen atom)	88.7
C-C	[CH3] (methyl radical) + CC(C)(C)N1CCC([C]=O)CC1	83.9
C-C	C[C]=O (acetyl radical) + CC(C)(C)N1CC[CH]CC1	82.6
C-C	C[C](C)N1CCC(C(C)=O)CC1 + [CH3] (methyl radical)	81.0
C-N	CC(=O)C1CC[N]CC1 + C[C](C)C (tert-butyl radical)	76.2

CC(=O)C1CCN(C(N)=O)CC1

bond	radicals formed	bond dissociation enthalpy (kcal/mol)
N-H	CC(=O)C1CCN(C([NH])=O)CC1 + [H] (hydrogen atom)	106.8
C-H	CC(=O)C1[CH]CN(C(N)=O)CC1 + [H] (hydrogen atom)	100.9
C-H	[CH2]C(=O)C1CCN(C(N)=O)CC1 + [H] (hydrogen atom)	96.6
C-N	CC(=O)C1CCN([C]=O)CC1 + [NH2] (amino radical)	94.8
C-H	CC(=O)C1C[CH]N(C(N)=O)CC1 + [H] (hydrogen atom)	92.1
C-N	CC(=O)C1CC[N]CC1 + N[C]=O	89.9
C-H	CC(=O)[C]1CCN(C(N)=O)CC1 + [H] (hydrogen atom)	88.4
C-C	[CH3] (methyl radical) + NC(=O)N1CCC([C]=O)CC1	84.2
C-C	C[C]=O (acetyl radical) + NC(=O)N1CC[CH]CC1	82.0

CC(=O)C1CCN(C2CC2)CC1

bond	radicals formed	bond dissociation enthalpy (kcal/mol)
C-H	CC(=O)C1CCN(C2[CH]C2)CC1 + [H] (hydrogen atom)	110.1
C-H	CC(=O)C1[CH]CN(C2CC2)CC1 + [H] (hydrogen atom)	100.8
C-H	CC(=O)C1CCN([C]2CC2)CC1 + [H] (hydrogen atom)	99.6
C-H	[CH2]C(=O)C1CCN(C2CC2)CC1 + [H] (hydrogen atom)	96.0
C-N	CC(=O)C1CC[N]CC1 + [CH]1CC1	92.5
C-H	CC(=O)C1C[CH]N(C2CC2)CC1 + [H] (hydrogen atom)	92.2
C-H	CC(=O)[C]1CCN(C2CC2)CC1 + [H] (hydrogen atom)	88.9
C-C	[CH3] (methyl radical) + O=[C]C1CCN(C2CC2)CC1	83.9
C-C	C[C]=O (acetyl radical) + [CH]1CCN(C2CC2)CC1	82.5

CC(=O)C1CCN(CN)CC1

bond	radicals formed	bond dissociation enthalpy (kcal/mol)
C-H	CC(=O)C1[CH]CN(CN)CC1 + [H] (hydrogen atom)	100.8
N-H	CC(=O)C1CCN(C[NH])CC1 + [H] (hydrogen atom)	100.3
C-H	[CH2]C(=O)C1CCN(CN)CC1 + [H] (hydrogen atom)	96.0
C-H	CC(=O)C1CCN([CH]N)CC1 + [H] (hydrogen atom)	92.3
C-H	CC(=O)C1C[CH]N(CN)CC1 + [H] (hydrogen atom)	91.9
C-H	CC(=O)[C]1CCN(CN)CC1 + [H] (hydrogen atom)	88.9
C-C	[CH3] (methyl radical) + NCN1CCC([C]=O)CC1	84.0
C-C	C[C]=O (acetyl radical) + NCN1CC[CH]CC1	82.4
C-N	[CH2]N1CCC(C(C)=O)CC1 + [NH2] (amino radical)	80.5
C-N	CC(=O)C1CC[N]CC1 + [CH2]N	77.2

CC(=O)C1CCN(Cc2ccccc2)CC1

bond	radicals formed	bond dissociation enthalpy (kcal/mol)
C-H	CC(=O)C1CCN(Cc2[c]cccc2)CC1 + [H] (hydrogen atom)	113.4
C-H	CC(=O)C1CCN(Cc2cc[c]cc2)CC1 + [H] (hydrogen atom)	112.8
C-H	CC(=O)C1CCN(Cc2c[c]ccc2)CC1 + [H] (hydrogen atom)	112.4
C-H	CC(=O)C1[CH]CN(Cc2ccccc2)CC1 + [H] (hydrogen atom)	100.6
C-H	[CH2]C(=O)C1CCN(Cc2ccccc2)CC1 + [H] (hydrogen atom)	96.1
C-C	[CH2]N1CCC(C(C)=O)CC1 + [c]1ccccc1 (phenyl radical)	95.6
C-H	CC(=O)C1C[CH]N(Cc2ccccc2)CC1 + [H] (hydrogen atom)	92.0
C-H	CC(=O)[C]1CCN(Cc2ccccc2)CC1 + [H] (hydrogen atom)	88.9
C-H	CC(=O)C1CCN([CH]c2ccccc2)CC1 + [H] (hydrogen atom)	84.6
C-C	[CH3] (methyl radical) + O=[C]C1CCN(Cc2ccccc2)CC1	84.0
C-C	C[C]=O (acetyl radical) + [CH]1CCN(Cc2ccccc2)CC1	82.5
C-N	CC(=O)C1CC[N]CC1 + [CH2]c1ccccc1 (benzyl radical)	70.4

CC(=O)C1CCN(Cl)CC1

bond	radicals formed	bond dissociation enthalpy (kcal/mol)
C-H	CC(=O)C1[CH]CN(Cl)CC1 + [H] (hydrogen atom)	99.0
C-H	[CH2]C(=O)C1CCN(Cl)CC1 + [H] (hydrogen atom)	95.6
C-H	CC(=O)[C]1CCN(Cl)CC1 + [H] (hydrogen atom)	88.4
C-C	[CH3] (methyl radical) + O=[C]C1CCN(Cl)CC1	83.2
C-C	C[C]=O (acetyl radical) + ClN1CC[CH]CC1	81.0
Cl-N	CC(=O)C1CC[N]CC1 + [Cl] (chlorine atom)	58.4